# Conformers of CC(=O)N[C@H](O[C@@]1(S)CCCN(C)C1)C(=O)O[C@H]1CCC[C@H]1Br (calculated, gas phase, atoms numbered as in the SMILES, hydrogens last, from a machine-learned potential, ±0.4 kJ/mol)

conformer: shape, ΔE (kJ/mol)
1: C1-C2-N4-C5 -168°; C2-N4-C5-O6 -128°; N4-C5-O6-C7 101°; C5-O6-C7-S8 65°; O6-C7-S8-H29 -149°; O6 on C7 equatorial; S8 on C7 axial; C13 on N12 equatorial, 0.00
2: C1-C2-N4-C5 -173°; C2-N4-C5-O6 -173°; N4-C5-O6-C7 116°; C5-O6-C7-S8 -55°; O6-C7-S8-H29 -66°; O6 on C7 equatorial; S8 on C7 axial; C13 on N12 equatorial, 9.20
3: C1-C2-N4-C5 -178°; C2-N4-C5-O6 -89°; N4-C5-O6-C7 -73°; C5-O6-C7-S8 48°; O6-C7-S8-H29 -159°; O6 on C7 equatorial; S8 on C7 axial; C13 on N12 equatorial, 13.55
4: C1-C2-N4-C5 -171°; C2-N4-C5-O6 -145°; N4-C5-O6-C7 118°; C5-O6-C7-S8 -58°; O6-C7-S8-H29 -65°; O6 on C7 equatorial; S8 on C7 axial; C13 on N12 axial, 24.43